Relaxed molecules: computed positions (Å); atoms in the order of the SMILES, hydrogens last

atom	x (Å)	y (Å)	z (Å)
C1	-2.753	0.200	-0.819
C2	-1.762	-0.670	-0.610
C3	-2.038	-2.112	-0.293
C4	-0.311	-0.286	-0.683
C5	0.013	1.189	-0.895
C6	1.518	1.265	-0.627
C7	1.785	0.191	0.456
C8	2.211	0.801	1.762
F9	3.385	1.439	1.654
F10	1.323	1.697	2.218
F11	2.356	-0.126	2.719
C12	0.477	-0.608	0.597
H13	-3.786	-0.115	-0.761
H14	-2.566	1.238	-1.049
H15	-1.707	-2.360	0.716
H16	-3.100	-2.334	-0.367
H17	-1.498	-2.769	-0.978
H18	0.143	-0.857	-1.503
H19	-0.528	1.785	-0.158
H20	-0.255	1.551	-1.886
H21	2.073	1.011	-1.529
H22	1.843	2.255	-0.316
H23	2.607	-0.459	0.159
H24	-0.093	-0.251	1.457
H25	0.661	-1.671	0.739

Bonds of each atom but hydrogen, with their lengths:
C1: C2 1.335, H13 1.082, H14 1.079
C2: C1 1.335, C3 1.502, C4 1.503
C3: C2 1.502, H15 1.090, H16 1.087, H17 1.092
C4: C2 1.503, C5 1.525, C12 1.537, H18 1.098
C5: C4 1.525, C6 1.531, H19 1.091, H20 1.089
C6: C5 1.531, C7 1.548, H21 1.089, H22 1.087
C7: C6 1.548, C8 1.503, C12 1.539, H23 1.089
C8: C7 1.503, F9 1.341, F10 1.341, F11 1.340
F9: C8 1.341
F10: C8 1.341
F11: C8 1.340
C12: C4 1.537, C7 1.539, H24 1.092, H25 1.088

Double bond: C1=C2

SMILES: C=C(C)[C@H]1CC[C@@H](C(F)(F)F)C1


atom	x (Å)	y (Å)	z (Å)
O1	2.038	-0.173	-1.108
C2	1.641	-0.967	-1.919
O3	2.458	-1.842	-2.538
C4	0.220	-1.098	-2.394
C5	-0.753	-0.536	-1.385
O6	-0.736	-1.369	-0.240
Si7	-0.940	-0.790	1.284
C8	0.045	0.727	1.605
C9	-0.586	2.081	1.342
C10	-0.398	1.623	2.748
H11	3.345	-1.671	-2.199
H12	0.144	-0.557	-3.341
H13	0.003	-2.145	-2.596
H14	-1.759	-0.521	-1.811
H15	-0.465	0.486	-1.129
H16	-2.356	-0.409	1.521
H17	-0.577	-1.916	2.160
H18	1.112	0.683	1.435
H19	0.062	2.860	0.970
H20	-1.595	2.105	0.953
H21	0.378	2.090	3.336
H22	-1.278	1.338	3.308

Bonds of each atom but hydrogen, with their lengths:
O1: C2 1.202
C2: O1 1.202, O3 1.348, C4 1.504
O3: C2 1.348, H11 0.965
C4: C2 1.504, C5 1.510, H12 1.093, H13 1.088
C5: C4 1.510, O6 1.416, H14 1.093, H15 1.092
O6: C5 1.416, Si7 1.643
Si7: O6 1.643, C8 1.837, H16 1.485, H17 1.472
C8: Si7 1.837, C9 1.517, C10 1.518, H18 1.081
C9: C8 1.517, C10 1.491, H19 1.079, H20 1.082
C10: C8 1.518, C9 1.491, H21 1.080, H22 1.081

Double bond: O1=C2

SMILES: O=C(O)CCO[SiH2]C1CC1